Computed enthalpies of isomers (gas phase, 298.15 K)

C6H8O2 (±0.8 kJ/mol)

isomer,ΔH relative to the lowest isomer listed (kJ/mol)
C=C/C(O)=C/C(C)=O,0.0
C=C/C(O)=C\C(C)=O,44.3

C9H15NO2 (±0.9 kJ/mol)

isomer,ΔH relative to the lowest isomer listed (kJ/mol)
C=CO[C@H](/C=C\C(C)C)C(N)=O,1.6
C=CO[C@H](/C=C/C(C)C)C(N)=O,0.0

C12H15F3N2O3S2 (±1.3 kJ/mol)

isomer,ΔH relative to the lowest isomer listed (kJ/mol)
O=S(=O)(c1cnc(OC(F)(F)F)s1)[C@H]1CC[C@H]2NCC[C@H]2C1,0.0
O=S(=O)(c1cnc(OC(F)(F)F)s1)[C@H]1CC[C@@H]2NCC[C@@H]2C1,7.7
O=S(=O)(c1cnc(OC(F)(F)F)s1)[C@H]1CC[C@@H]2NCC[C@H]2C1,6.3
O=S(=O)(c1cnc(OC(F)(F)F)s1)[C@H]1CC[C@H]2NCC[C@@H]2C1,13.4

C11H16N4O6S2 (±1.4 kJ/mol)

isomer,ΔH relative to the lowest isomer listed (kJ/mol)
CC(C)c1onc(S(=O)(=O)N/C=N\O)c1NC(=O)[C@H](C)C(=O)S,0.0
CC(C)c1onc(S(=O)(=O)N/C=N/O)c1NC(=O)[C@H](C)C(=O)S,19.8

C8H13NO3 (±0.9 kJ/mol)

isomer,ΔH relative to the lowest isomer listed (kJ/mol)
NC(=O)[C@H]1CCCC[C@H]1C(=O)O,11.4
NC(=O)[C@H]1CCCC[C@@H]1C(=O)O,0.0

C10H9FO3S (±3 kJ/mol)

isomer,ΔH relative to the lowest isomer listed (kJ/mol)
CS(=O)(=O)C(=C=O)Cc1ccc(F)cc1,138.9
O=C(CS)OC(=O)Cc1ccc(F)cc1,0.0

C14H18N2 (±1.1 kJ/mol)

isomer,ΔH relative to the lowest isomer listed (kJ/mol)
C=C[C@H](N/C=C\c1ccc(N)cc1)C1CC1,1.6
C=C[C@H](N/C=C/c1ccc(N)cc1)C1CC1,0.0

C14H27NO5Si (±1.3 kJ/mol)

isomer,ΔH relative to the lowest isomer listed (kJ/mol)
COC(=O)C[C@](C)(C[Si](C)(C)C)[C@@H]1C[C@H](C(N)=O)OCO1,0.0
COC(=O)C[C@](C)(C[Si](C)(C)C)[C@H]1C[C@H](C(N)=O)OCO1,11.1
COC(=O)C[C@](C)(C[Si](C)(C)C)[C@H]1C[C@@H](C(N)=O)OCO1,1.3
COC(=O)C[C@](C)(C[Si](C)(C)C)[C@@H]1C[C@@H](C(N)=O)OCO1,8.7